# Bonds broken and formed (calculated, gas phase, 298.15 K, bond dissociation enthalpies in kJ/mol, from a machine-learned potential, ±2 kJ/mol)

Cc1c[nH]c(C=O)n1 + hydrogen peroxide (OO) → Cc1c[nH]c(O)n1 + formic acid (O=CO)
Broken: C-C in Cc1c[nH]c(C=O)n1 443.0, O-O in hydrogen peroxide (OO) 209.5
Formed: C-O in Cc1c[nH]c(O)n1 498.5, C-O in formic acid (O=CO) 456.8
ΔH = 652.5 - 955.3 = -302.8 kJ/mol